Bond dissociation enthalpies (calculated, gas phase, 298.15 K, ±2 kJ/mol)

**N=C(Cl)CN**

bond	radicals formed	bond dissociation enthalpy (kJ/mol)
N-H	[NH]CC(=N)Cl + [H]	423
N-H	[N]=C(Cl)CN + [H]	405
C-Cl	N=[C]CN + [Cl]	365
C-C	N=[C]Cl + [CH2]N	363
C-N	[CH2]C(=N)Cl + [NH2]	332
C-H	N=C(Cl)[CH]N + [H]	330

**CN(C)CC=CC(=O)CS(C)(=O)=O**

bond	radicals formed	bond dissociation enthalpy (kJ/mol)
C-H	CN(C)CC=[C]C(=O)CS(C)(=O)=O + [H]	459
C-H	CN(C)C[C]=CC(=O)CS(C)(=O)=O + [H]	452
C-H	[CH2]S(=O)(=O)CC(=O)C=CCN(C)C + [H]	437
C-C	[CH]=CCN(C)C + CS(=O)(=O)C[C]=O	419
C-H	CN(C)CC=CC(=O)[CH]S(C)(=O)=O + [H]	417
C-C	[CH2]N(C)C + [CH]=CC(=O)CS(C)(=O)=O	394
C-H	[CH2]N(C)CC=CC(=O)CS(C)(=O)=O + [H]	389
C-C	CN(C)CC=C[C]=O + [CH2]S(C)(=O)=O	358
C-N	[CH3] + C[N]CC=CC(=O)CS(C)(=O)=O	330
C-S	CN(C)CC=CC(=O)C[S](=O)=O + [CH3]	309
C-H	CN(C)[CH]C=CC(=O)CS(C)(=O)=O + [H]	293
C-S	[CH2]C(=O)C=CCN(C)C + C[S](=O)=O	274
C-N	C[N]C + [CH2]C=CC(=O)CS(C)(=O)=O	260